# Spider of single atoms of C and O, C23O16, calculated

Start (Å):
C (1.62, -0.01, 0.05); C (0.74, 1.11, 0.06); C (-0.45, 1.40, 0.01); C (-1.20, 0.59, -0.12); C (-1.30, -0.61, 0.05); C (-0.41, -1.30, 0.07); C (0.87, -1.22, -0.03); O (2.68, 1.15, 0.67); O (3.85, 1.64, 1.19); O (4.67, 2.06, 0.23); O (5.51, 2.19, -0.95); C (1.05, 2.66, 0.78); C (1.62, 3.83, 1.20); C (1.90, 4.75, 0.10); C (2.22, 5.50, -1.12); O (-1.07, 2.71, 0.60); O (-1.70, 3.83, 1.32); O (-2.08, 4.67, -0.01); O (-2.38, 5.52, -1.00); C (-2.73, 1.07, 0.77); C (-3.76, 1.56, 1.11); C (-4.77, 1.99, 0.08); C (-5.55, 2.35, -0.99); O (-2.74, -1.23, 0.67); O (-3.84, -1.62, 1.25); O (-4.75, -2.02, 0.13); O (-5.59, -2.28, -1.03); C (-1.07, -2.71, 0.81); C (-1.65, -3.84, 1.11); C (-1.91, -4.72, 0.03); C (-2.26, -5.64, -1.02); O (1.18, -2.72, 0.68); O (1.62, -3.86, 1.23); O (1.95, -4.68, 0.16); O (2.29, -5.62, -0.94); C (2.69, -1.04, 0.68); C (3.84, -1.56, 1.22); C (4.65, -1.90, 0.09); C (5.70, -2.23, -0.97)

Relaxed: C23O2 and 7 O2
Energy released: 1305 kcal/mol, ±2%

Relaxed positions (Å):
C (1.17, 0.57, -0.12); C (0.84, 1.88, 0.29); C (-0.55, 2.03, 0.57); C (-1.62, 1.11, 0.52); C (-1.64, -0.22, 0.17); C (-0.72, -1.18, -0.23); C (0.58, -0.62, -0.32); O (3.36, 0.56, 2.17); O (3.87, 1.49, 2.74); O (5.63, 2.28, 0.19); O (4.88, 1.69, -0.55); C (1.73, 2.91, 0.41); C (2.55, 3.84, 0.54); C (3.43, 4.80, 0.69); C (4.31, 5.72, 0.85); O (-0.95, 3.24, 0.95); O (-2.38, 3.19, 1.19); O (-2.04, 3.16, -2.01); O (-3.15, 3.21, -2.47); C (-2.78, 1.90, 0.91); C (-4.04, 1.53, 1.01); C (-5.25, 1.11, 1.09); C (-6.46, 0.62, 1.16); O (-2.76, -1.86, 2.49); O (-3.81, -1.45, 2.93); O (-4.37, -1.82, -0.28); O (-4.66, -2.44, -1.28); C (-1.05, -2.49, -0.50); C (-1.39, -3.67, -0.71); C (-1.73, -4.92, -0.94); C (-2.07, -6.14, -1.13); O (1.42, -2.55, 1.94); O (0.74, -3.45, 2.37); O (1.93, -4.10, -0.85); O (1.58, -4.85, -1.73); C (2.00, -0.53, -0.53); C (3.15, -1.06, -0.83); C (4.28, -1.59, -1.12); C (5.41, -2.16, -1.41)

Heated to 2200 K, 1.5 ps at each temperature: C17O, C3O2, C3O and 6 O2